Electron affinities of radicals (computed, isolated molecules, 298.15 K, from a machine-learned potential, ±2 kJ/mol)

| radical | anion | electron affinity (kJ/mol) |
| --- | --- | --- |
| C=Cc1ccc([O])cc1 | C=Cc1ccc([O-])cc1 | 228 |